Computed geometry of CC#CNC(=S)NC=O, C5H6N2OS (gas phase, Å, at the energy minimum)

Rotational constants (GHz): 2.105, 0.812, 0.588

15
C5H6N2OS
C 0.862 2.049 -2.863
C 0.548 1.137 -1.769
C 0.279 0.408 -0.851
N -0.010 -0.442 0.161
C -0.516 -0.022 1.342
S -0.862 1.526 1.758
N -0.745 -1.059 2.255
C -0.527 -2.399 2.105
O -0.079 -2.936 1.112
H 0.609 3.068 -2.578
H 0.296 1.794 -3.756
H 1.922 2.016 -3.105
H 0.150 -1.441 0.056
H -1.121 -0.735 3.131
H -0.806 -2.962 3.002